## Calculated conformers of S[C@@]12CCCC[C@H]1N[C@@H](CNc1nncc3ccncc13)S2 (gas phase, atoms numbered as in the SMILES, hydrogens last, from a machine-learned potential, ±0.1 kcal/mol)

conformer  shape                                                                                                                                        energy above the lowest (kcal/mol)
1          H23-S1-C2-C3 -56°; N8-C9-C10-N11 -63°; C9-C10-N11-C12 86°; C10-N11-C12-N13 8°; S1 on C2 axial; S22 on C2 equatorial; N8 on C7 equatorial     0.00
2          H23-S1-C2-C3 119°; N8-C9-C10-N11 -61°; C9-C10-N11-C12 -179°; C10-N11-C12-N13 10°; S1 on C2 axial; S22 on C2 equatorial; N8 on C7 equatorial  0.19
3          H23-S1-C2-C3 110°; N8-C9-C10-N11 174°; C9-C10-N11-C12 73°; C10-N11-C12-N13 8°; S1 on C2 axial; S22 on C2 equatorial; N8 on C7 equatorial     0.23
4          H23-S1-C2-C3 95°; N8-C9-C10-N11 73°; C9-C10-N11-C12 97°; C10-N11-C12-N13 16°; S1 on C2 axial; S22 on C2 equatorial; N8 on C7 equatorial      0.71
5          H23-S1-C2-C3 -54°; N8-C9-C10-N11 55°; C9-C10-N11-C12 111°; C10-N11-C12-N13 14°; S1 on C2 axial; S22 on C2 equatorial; N8 on C7 equatorial    1.81